# Proton affinities (calculated, gas phase, 298.15 K, ±1.9 kJ/mol)

## C=C(C)C1CCO1

{"ion_formed": "C=C(C)C1CC[OH+]1", "atom": "O", "proton_affinity_kj_per_mol": 836}

## C=CC(N=C=O)S(C)=O

{"ion_formed": "C=CC(N=C=O)S(C)=[OH+]", "atom": "O", "proton_affinity_kj_per_mol": 868}